Bonds broken and formed (calculated, isolated molecules, 298.15 K, bond dissociation enthalpies in kJ/mol, machine-learned potential, ±1.7 kJ/mol)

CPCCl + methane, C → CP(C)CCl + hydrogen, [H][H]; broken P-H in CPCCl 339.8, C-H in methane, C 438.0; formed P-C in CP(C)CCl 317.1, H-H in hydrogen, [H][H] 435.4; ΔH 777.8 - 752.5 = 25.3 kJ/mol